Calculated conformers (gas phase, atoms numbered as in the SMILES, hydrogens last, from a machine-learned potential, ±0.1 kcal/mol)

CC(=O)N[C@H](CO)N=O

conformer: shape | relative energy (kcal/mol)
1: C1-C2-N4-C5 -176°; C2-N4-C5-C6 -58°; N4-C5-C6-O7 90°; C5-C6-O7-H17 -54°; N4-C5-N8-O9 2°; hydrogen bond O7-H···O3 1.86 Å | 0.00
2: C1-C2-N4-C5 -171°; C2-N4-C5-C6 -164°; N4-C5-C6-O7 -52°; C5-C6-O7-H17 -81°; N4-C5-N8-O9 0° | 0.19
3: C1-C2-N4-C5 178°; C2-N4-C5-C6 -82°; N4-C5-C6-O7 -58°; C5-C6-O7-H17 -84°; N4-C5-N8-O9 9° | 1.84
4: C1-C2-N4-C5 -177°; C2-N4-C5-C6 -167°; N4-C5-C6-O7 -48°; C5-C6-O7-H17 -69°; N4-C5-N8-O9 -141° | 2.09
5: C1-C2-N4-C5 -173°; C2-N4-C5-C6 -81°; N4-C5-C6-O7 170°; C5-C6-O7-H17 -170°; N4-C5-N8-O9 1° | 3.99

CC(=O)NC[C@H](CC(=O)O)N=O

1: C1-C2-N4-C5 176°; C2-N4-C5-C6 -75°; N4-C5-C6-C7 -68°; C5-C6-C7-C8 66°; C6-C7-C8-O9 -107° | 0.00
2: C1-C2-N4-C5 172°; C2-N4-C5-C6 91°; N4-C5-C6-C7 -66°; C5-C6-C7-C8 -61°; C6-C7-C8-O9 -13° | 0.72
3: C1-C2-N4-C5 -175°; C2-N4-C5-C6 74°; N4-C5-C6-C7 -173°; C5-C6-C7-C8 67°; C6-C7-C8-O9 -100° | 0.74
4: C1-C2-N4-C5 -171°; C2-N4-C5-C6 74°; N4-C5-C6-C7 -173°; C5-C6-C7-C8 -174°; C6-C7-C8-O9 156° | 0.83
5: C1-C2-N4-C5 179°; C2-N4-C5-C6 -95°; N4-C5-C6-C7 54°; C5-C6-C7-C8 66°; C6-C7-C8-O9 -168° | 1.11

CC(=O)NC[C@H](Cc1ccccc1)N=O

1: C1-C2-N4-C5 -177°; C2-N4-C5-C6 74°; N4-C5-C6-C7 -173°; C5-C6-C7-C8 63°; C6-C7-C8-C9 -155° | 0.00
2: C1-C2-N4-C5 -178°; C2-N4-C5-C6 77°; N4-C5-C6-C7 -179°; C5-C6-C7-C8 58°; C6-C7-C8-C9 62° | 0.59
3: C1-C2-N4-C5 175°; C2-N4-C5-C6 -74°; N4-C5-C6-C7 -79°; C5-C6-C7-C8 57°; C6-C7-C8-C9 -106° | 0.79
4: C1-C2-N4-C5 -178°; C2-N4-C5-C6 -69°; N4-C5-C6-C7 -51°; C5-C6-C7-C8 -49°; C6-C7-C8-C9 109° | 0.95
5: C1-C2-N4-C5 180°; C2-N4-C5-C6 -97°; N4-C5-C6-C7 58°; C5-C6-C7-C8 168°; C6-C7-C8-C9 106° | 0.96

CC(=O)NC[C@H](N=O)NC(C)=O

1: C1-C2-N4-C5 176°; C2-N4-C5-C6 82°; N4-C5-C6-N7 55°; C5-C6-N7-O8 -123°; C5-C6-N9-C10 -165°; hydrogen bond N9-H···O3 1.97 Å | 0.00
2: C1-C2-N4-C5 -176°; C2-N4-C5-C6 -87°; N4-C5-C6-N7 -179°; C5-C6-N7-O8 82°; C5-C6-N9-C10 -168°; hydrogen bond N9-H···O3 2.04 Å | 1.76
3: C1-C2-N4-C5 178°; C2-N4-C5-C6 -175°; N4-C5-C6-N7 -170°; C5-C6-N7-O8 -120°; C5-C6-N9-C10 -90°; hydrogen bond N4-H···O12 2.00 Å | 2.28
4: C1-C2-N4-C5 177°; C2-N4-C5-C6 -102°; N4-C5-C6-N7 69°; C5-C6-N7-O8 -115°; C5-C6-N9-C10 -81° | 3.90

CC(=O)O[C@H](C)N=O

1: C1-C2-O4-C5 -174°; C2-O4-C5-C6 -165°; O4-C5-N7-O8 -4° | 0.00
2: C1-C2-O4-C5 -177°; C2-O4-C5-C6 -173°; O4-C5-N7-O8 -164° | 1.12
3: C1-C2-O4-C5 -178°; C2-O4-C5-C6 -90°; O4-C5-N7-O8 -3° | 2.48
4: C1-C2-O4-C5 -179°; C2-O4-C5-C6 -86°; O4-C5-N7-O8 -169° | 2.55
5: C1-C2-O4-C5 175°; C2-O4-C5-C6 63°; O4-C5-N7-O8 -4° | 3.18

CC(=O)O[C@H](COC(F)(F)F)N=O

1: C1-C2-O4-C5 -172°; C2-O4-C5-C6 -161°; O4-C5-C6-O7 -61°; C5-C6-O7-C8 178°; C6-O7-C8-F9 60° | 0.00
2: C1-C2-O4-C5 -176°; C2-O4-C5-C6 -161°; O4-C5-C6-O7 71°; C5-C6-O7-C8 -176°; C6-O7-C8-F9 61° | 0.02
3: C1-C2-O4-C5 -178°; C2-O4-C5-C6 -158°; O4-C5-C6-O7 88°; C5-C6-O7-C8 -73°; C6-O7-C8-F9 -164° | 1.15
4: C1-C2-O4-C5 -173°; C2-O4-C5-C6 -163°; O4-C5-C6-O7 166°; C5-C6-O7-C8 177°; C6-O7-C8-F9 -61° | 1.19
5: C1-C2-O4-C5 -173°; C2-O4-C5-C6 -164°; O4-C5-C6-O7 173°; C5-C6-O7-C8 -101°; C6-O7-C8-F9 177° | 1.57